Reaction energies (calculated, gas phase, 298.15 K, ±2 kJ/mol)

reaction: type; ΔH (kJ/mol); ΔG (kJ/mol)
CCCSCN(C)C + chlorine (ClCl) ⇌ CCCSC(Cl)N(C)C + hydrogen chloride (Cl): chlorination of a saturated carbon; -138.0; -135.1
CCCSCN(C)C + methane (C) ⇌ propane (CCC) + CSCN(C)C: exchange of groups with methane; 14.3; 6.9
CCCSCN(C)C + chlorine (ClCl) ⇌ CC(Cl)CSCN(C)C + hydrogen chloride (Cl): chlorination of a saturated carbon; -135.9; -132.3
CCCSCN(C)C + hydrogen peroxide (OO) ⇌ CCCS(=O)CN(C)C + water (O): oxidation of the sulfur atom with hydrogen peroxide; -210.9; -206.3
CCCSCO ⇌ CCCSC=O + hydrogen ([H][H]): loss of hydrogen from the alcohol; 42.0; 7.8
CCCSCO + chlorine (ClCl) ⇌ CCCSC(O)Cl + hydrogen chloride (Cl): chlorination of a saturated carbon; -128.3; -125.4
CCCSCO + methane (C) ⇌ propane (CCC) + CSCO: exchange of groups with methane; 14.2; 7.8
CCCSCO + chlorine (ClCl) ⇌ CCC(Cl)SCO + hydrogen chloride (Cl): chlorination of a saturated carbon; -126.0; -122.3
CCCSCO + hydrogen peroxide (OO) ⇌ CCCS(=O)CO + water (O): oxidation of the sulfur atom with hydrogen peroxide; -220.0; -212.3